**Bonds broken and formed, computed (isolated molecules, 298.15 K, bond dissociation enthalpies in kcal/mol, from a machine-learned potential, ±0.6 kcal/mol)**

O=c1ccoc2ccccc12 + CCl (chloromethane) → C (methane) + O=c1cc(Cl)oc2ccccc12
Broken: H-C in O=c1ccoc2ccccc12 112.5, C-Cl in CCl (chloromethane) 83.6
Formed: H-C in C (methane) 104.7, C-Cl in O=c1cc(Cl)oc2ccccc12 95.1
ΔH = 196.1 - 199.8 = -3.7 kcal/mol